Geometry of C=CO[C@@H](/C=C/C(N)=O)C(C)=O, C8H11NO3, computed (isolated molecules, Å, at the energy minimum)

Rotational constants (GHz): 1.615, 0.486, 0.422

23
C=CO[C@@H](/C=C/C(N)=O)C(C)=O
H 2.9403 -2.9020 -0.8002
C -0.7634 0.3617 -0.3719
O -2.6083 0.6449 1.0946
H -1.8259 2.6945 -0.7463
C -0.4637 -1.1013 -0.3394
N 2.2054 -3.5323 -0.5459
C 0.2804 2.3979 -0.9127
H -0.0389 2.1020 1.8530
H -1.5027 0.5678 -1.1509
H 1.2430 2.8412 -1.1202
C -0.8495 3.1035 -0.9540
C -0.4857 1.1358 2.0860
O -0.0018 -3.8758 -0.2068
O 0.4290 1.0786 -0.6161
H 0.3252 0.4140 2.1781
H 2.3721 -4.5208 -0.5827
C -1.4096 0.7344 0.9740
H 1.6205 -0.9974 -0.5996
C 0.9217 -3.1065 -0.3922
H -1.3108 -1.7612 -0.1936
H -1.0475 1.2012 3.0119
C 0.7539 -1.6279 -0.4522
H -0.7835 4.1477 -1.2130